## Electron affinities of radicals (calculated, gas phase, 298.15 K, machine-learned potential, ±2 kJ/mol)

| radical | anion | electron affinity (kJ/mol) |
| --- | --- | --- |
| [CH2]C(=O)NC1CCCC(S)N1 | [CH2-]C(=O)NC1CCCC(S)N1 | 169.3 |
| CC(=O)[N]C1CCCC(S)N1 | CC(=O)[N-]C1CCCC(S)N1 | 295.4 |